A relaxed molecule, calculated positions (Å). Atoms in the order of the SMILES, hydrogens last

# C#CC[C@H](F)CC(C)C

atom x y z
C1 -2.483 1.504 2.320
C2 -1.927 1.837 1.304
C3 -1.222 2.216 0.084
C4 0.020 1.363 -0.141
F5 0.696 1.917 -1.231
C6 -0.290 -0.083 -0.447
C7 0.935 -0.954 -0.718
C8 1.846 -1.055 0.500
C9 0.485 -2.342 -1.158
H10 -2.984 1.221 3.212
H11 -0.917 3.260 0.144
H12 -1.882 2.115 -0.779
H13 0.686 1.456 0.718
H14 -0.955 -0.105 -1.314
H15 -0.851 -0.492 0.399
H16 1.497 -0.497 -1.536
H17 1.300 -1.465 1.352
H18 2.250 -0.087 0.794
H19 2.688 -1.714 0.293
H20 -0.153 -2.290 -2.040
H21 1.341 -2.973 -1.395
H22 -0.080 -2.830 -0.362